Electron affinities of radicals, computed (gas phase, 298.15 K, ±3 kJ/mol):

radical,anion,electron affinity (kJ/mol)
Cc1scc(C(=O)[N]C2CCCC3CCSC3C2)c1C=O,Cc1scc(C(=O)[N-]C2CCCC3CCSC3C2)c1C=O,319